**Effects of one substituent (computed, gas phase, 298.15 K, machine-learned potential, ±2 kJ/mol)**

Bond dissociation enthalpy

substituent: molecule, product, bond dissociation enthalpy (kJ/mol)
- dimethylamino: CN(C)CNC(=O)c1ccccc1, CN(C)CNC(=O)c1[c]cccc1 + [H], 462
- cyclopropyl: O=C(NCC1CC1)c1ccccc1, O=C(NCC1CC1)c1[c]cccc1 + [H], 463
- phenyl: O=C(NCc1ccccc1)c1ccccc1, O=C(NCc1ccccc1)c1[c]cccc1 + [H], 463
- bromo: O=C(NCBr)c1ccccc1, O=C(NCBr)c1[c]cccc1 + [H], 463
- isopropyl: CC(C)CNC(=O)c1ccccc1, CC(C)CNC(=O)c1[c]cccc1 + [H], 462
- cyano: N#CCNC(=O)c1ccccc1, N#CCNC(=O)c1[c]cccc1 + [H], 463
- fluoro: O=C(NCF)c1ccccc1, O=C(NCF)c1[c]cccc1 + [H], 463
- hydroxymethyl: O=C(NCCO)c1ccccc1, O=C(NCCO)c1[c]cccc1 + [H], 463
- methoxy: COCNC(=O)c1ccccc1, COCNC(=O)c1[c]cccc1 + [H], 463
- carbamoyl: NC(=O)CNC(=O)c1ccccc1, NC(=O)CNC(=O)c1[c]cccc1 + [H], 464
- chloro: O=C(NCCl)c1ccccc1, O=C(NCCl)c1[c]cccc1 + [H], 463
- acetamido: CC(=O)NCNC(=O)c1ccccc1, CC(=O)NCNC(=O)c1[c]cccc1 + [H], 466
- methylsulfonyl: CS(=O)(=O)CNC(=O)c1ccccc1, CS(=O)(=O)CNC(=O)c1[c]cccc1 + [H], 464
- carboxy: O=C(O)CNC(=O)c1ccccc1, O=C(O)CNC(=O)c1[c]cccc1 + [H], 465
- tert-butyl: CC(C)(C)CNC(=O)c1ccccc1, CC(C)(C)CNC(=O)c1[c]cccc1 + [H], 462
- benzyl: O=C(NCCc1ccccc1)c1ccccc1, O=C(NCCc1ccccc1)c1[c]cccc1 + [H], 464
- amino: NCNC(=O)c1ccccc1, NCNC(=O)c1[c]cccc1 + [H], 463
- formyl: O=CCNC(=O)c1ccccc1, O=CCNC(=O)c1[c]cccc1 + [H], 465
- vinyl: C=CCNC(=O)c1ccccc1, C=CCNC(=O)c1[c]cccc1 + [H], 463
- acetoxy: CC(=O)OCNC(=O)c1ccccc1, CC(=O)OCNC(=O)c1[c]cccc1 + [H], 464

- 4-aminophenyl: CCC(N)(C#N)c1ccc(N)cc1, C[CH]C(N)(C#N)c1ccc(N)cc1 + [H], 419
- H: CCC(N)C#N, C[CH]C(N)C#N + [H], 420
- 4-methylphenyl: CCC(N)(C#N)c1ccc(C)cc1, C[CH]C(N)(C#N)c1ccc(C)cc1 + [H], 419
- 4-fluorophenyl: CCC(N)(C#N)c1ccc(F)cc1, C[CH]C(N)(C#N)c1ccc(F)cc1 + [H], 419
- benzyl: CCC(N)(C#N)Cc1ccccc1, C[CH]C(N)(C#N)Cc1ccccc1 + [H], 418
- ethynyl: C#CC(N)(C#N)CC, C#CC(N)(C#N)[CH]C + [H], 422
- isopropenyl: C=C(C)C(N)(C#N)CC, C=C(C)C(N)(C#N)[CH]C + [H], 418

Deprotonation enthalpy

substituent: molecule, product, deprotonation enthalpy (kJ/mol)
- hydroxy: OC1CCNC1, OC1CC[N-]C1, 1603
- amino: NC1CCNC1, NC1CC[N-]C1, 1620
- trifluoromethyl: FC(F)(F)C1CCNC1, FC(F)(F)C1CC[N-]C1, 1597
- isopropyl: CC(C)C1CCNC1, CC(C)C1CC[N-]C1, 1631
- methoxy: COC1CCNC1, COC1CC[N-]C1, 1626
- aminomethyl: NCC1CCNC1, NCC1CC[N-]C1, 1610
- bromo: BrC1CCNC1, BrC1CC[N-]C1, 1602
- tert-butyl: CC(C)(C)C1CCNC1, CC(C)(C)C1CC[N-]C1, 1626
- acetoxy: CC(=O)OC1CCNC1, CC(=O)OC1CC[N-]C1, 1610
- nitro: O=[N+]([O-])C1CCNC1, O=[N+]([O-])C1CC[N-]C1, 1564
- ethyl: CCC1CCNC1, CCC1CC[N-]C1, 1635
- phenyl: c1ccc(C2CCNC2)cc1, c1ccc(C2CC[N-]C2)cc1, 1605
- formyl: O=CC1CCNC1, O=CC1CC[N-]C1, 1585
- vinyl: C=CC1CCNC1, C=CC1CC[N-]C1, 1617
- methylthio: CSC1CCNC1, CSC1CC[N-]C1, 1606
- acetamido: CC(=O)NC1CCNC1, CC(=O)NC1CC[N-]C1, 1589
- mercapto: SC1CCNC1, SC1CC[N-]C1, 1601
- H: C1CCNC1 (pyrrolidine), C1CC[N-]C1, 1635
- methyl: CC1CCNC1, CC1CC[N-]C1, 1632
- dimethylamino: CN(C)C1CCNC1, CN(C)C1CC[N-]C1, 1629